# Enthalpies of isomers, computed (isolated molecules, 298.15 K)

## C13H12N2O (±0.7 kcal/mol)

| isomer | ΔH relative to the lowest isomer listed (kcal/mol) |
| --- | --- |
| C=C(/C=C/NC(C)=O)c1ccc(C#N)cc1 | 0.0 |
| Nc1ccc([C@H]2O[C@@H]2c2ccncc2)cc1 | 11.1 |
| O/N=C(\Cc1ccncc1)c1ccccc1 | 22.9 |

## C6H10O2Si (±0.4 kcal/mol)

| isomer | ΔH relative to the lowest isomer listed (kcal/mol) |
| --- | --- |
| O=C(O)C[C@H]1C=C([SiH3])C1 | 0.0 |
| CC#C[SiH2]COC(C)=O | 0.2 |
| O=C([SiH3])CC(=O)C1CC1 | 10.8 |
| COC(=O)CC=C=C[SiH3] | 12.7 |
| O=C[C@H]([SiH3])/C=C/[C@@H]1CO1 | 29.3 |

## C8H6ClF3 (±0.5 kcal/mol)

| isomer | ΔH relative to the lowest isomer listed (kcal/mol) |
| --- | --- |
| Cc1cc(C(F)(F)F)ccc1Cl | 0.0 |
| FC(F)(F)c1ccc(CCl)cc1 | 3.2 |
| FC(F)(F)c1cccc(CCl)c1 | 3.3 |

## C13H18O3 (±0.7 kcal/mol)

| isomer | ΔH relative to the lowest isomer listed (kcal/mol) |
| --- | --- |
| CC(C)(C)COC(=O)[C@H](O)c1ccccc1 | 0.0 |
| CC(C)COC(=O)[C@H](O)Cc1ccccc1 | 0.2 |
| CC(C)(C)[C@H](O)C(=O)OCc1ccccc1 | 0.9 |

## C12H22S (±0.2 kcal/mol)

| isomer | ΔH relative to the lowest isomer listed (kcal/mol) |
| --- | --- |
| C1CCC[C@H]2CSCCC[C@@H]2CC1 | 0.0 |
| C1CCC[C@H]2CSCCC[C@H]2CC1 | 0.6 |

## C10H20BrNO3 (±0.2 kcal/mol)

| isomer | ΔH relative to the lowest isomer listed (kcal/mol) |
| --- | --- |
| CCOC[C@H](O)C[C@@H]1COCN(C)[C@@H]1Br | 0.0 |
| CCOC[C@H](O)C[C@H]1COCN(C)[C@@H]1Br | 4.4 |
| CCOC[C@H](O)C[C@@H]1COCN(C)[C@H]1Br | 5.7 |